Isomers, computed (isolated molecules, 298.15 K):

C10H14F2N2 (±0.03 eV)

| isomer | ΔH relative to the lowest isomer listed (eV) |
| --- | --- |
| NC[C@@H](Cc1ccc(N)cc1)C(F)F | 0.000 |
| CC(C)c1ccc([C@@H](N)C(F)F)nc1 | 0.036 |
| CN[C@@H]1[C@@H]2C[C@H](C#N)C[C@H](C(F)F)[C@@H]21 | 1.357 |

C15H26O (±0.011 eV)

| isomer | ΔH relative to the lowest isomer listed (eV) |
| --- | --- |
| C1CCC(CO[C@@H]2CCC[C@@H]3CCC[C@H]32)C1 | 0.000 |
| C1CCC(CO[C@@H]2CCC[C@H]3CCC[C@@H]32)C1 | 0.005 |
| C1CCC(CO[C@@H]2CCC[C@H]3CCC[C@H]32)C1 | 0.010 |
| C1CCC(CO[C@@H]2CCC[C@@H]3CCC[C@@H]32)C1 | 0.020 |

C9H7NO2S (±0.02 eV)

| isomer | ΔH relative to the lowest isomer listed (eV) |
| --- | --- |
| N#Cc1cccc(C(=O)OCS)c1 | 0.000 |
| N#CCOC(=O)c1cccc(S)c1 | 0.233 |
| N#CCC(=O)CC(=O)c1cccs1 | 0.581 |
| N#CC(=O)CCC(=O)c1cccs1 | 0.805 |
| N#C/C=C/C(=O)OCc1cccs1 | 0.903 |
| O=[N+]([O-])c1ccc(C#CCS)cc1 | 4.308 |